## Bonds broken and formed, computed (gas phase, 298.15 K, bond dissociation enthalpies in kJ/mol, ±2 kJ/mol)

CCC=CB(O)O + CCl -> C + OB(O)C=CCCCl: ΔH -18.0 kJ/mol
  broken: H-C in CCC=CB(O)O 425.8, C-Cl in CCl 349.7
  formed: H-C in C 438.0, C-Cl in OB(O)C=CCCCl 355.5

CCC=CCC(C)=O + BrBr -> CC(=O)CC=CBr + CCBr: ΔH -24.8 kJ/mol
  broken: C-C in CCC=CCC(C)=O 419.8, Br-Br in BrBr 192.5
  formed: C-Br in CC(=O)CC=CBr 340.6, C-Br in CCBr 296.5

CCC=CCF + C -> CC=CCF + CC: ΔH 9.4 kJ/mol
  broken: C-C in CCC=CCF 422.8, C-H in C 438.0
  formed: C-C in CC=CCF 428.6, C-H in CC 422.8